# Electron affinities of radicals (calculated, isolated molecules, 298.15 K, ±0.5 kcal/mol)

radical: anion, electron affinity (kcal/mol)
- [NH]Cc1cncc(C=O)c1: [NH-]Cc1cncc(C=O)c1, 34.9
- [NH]Cc1cncc(CN)c1: [NH-]Cc1cncc(CN)c1, 28.7
- [NH]Cc1cncc(N)c1: [NH-]Cc1cncc(N)c1, 25.6
- [NH]c1cncc(CN)c1: [NH-]c1cncc(CN)c1, 45.7
- [NH]Cc1cncc(O)c1: [NH-]Cc1cncc(O)c1, 31.1
- NCc1cncc([O])c1: NCc1cncc([O-])c1, 60.7